Computed enthalpies of homolysis (gas phase, 298.15 K, ±1.8 kJ/mol)

**NS(=O)(=O)C1CC1**

| bond | radicals formed | enthalpy of homolysis (kJ/mol) |
| --- | --- | --- |
| C-H | NS(=O)(=O)C1[CH]C1 + hydrogen atom ([H]) | 458 |
| C-H | NS(=O)(=O)[C]1CC1 + hydrogen atom ([H]) | 457 |
| N-H | [NH]S(=O)(=O)C1CC1 + hydrogen atom ([H]) | 443 |
| C-S | N[S](=O)=O + [CH]1CC1 | 354 |
| N-S | amino radical ([NH2]) + O=[S](=O)C1CC1 | 327 |

**CCC=NC(C)=O**

| bond | radicals formed | enthalpy of homolysis (kJ/mol) |
| --- | --- | --- |
| C-H | [CH2]CC=NC(C)=O + hydrogen atom ([H]) | 426 |
| C-H | CC[C]=NC(C)=O + hydrogen atom ([H]) | 409 |
| C-H | [CH2]C(=O)N=CCC + hydrogen atom ([H]) | 405 |
| C-C | ethyl radical ([CH2]C) + [CH]=NC(C)=O | 385 |
| C-H | C[CH]C=NC(C)=O + hydrogen atom ([H]) | 362 |
| C-C | methyl radical ([CH3]) + [CH2]C=NC(C)=O | 330 |
| C-N | CCC=[N] + acetyl radical (C[C]=O) | 320 |
| C-C | CCC=N[C]=O + methyl radical ([CH3]) | 310 |

**C1CC1CSCC1CC1**

| bond | radicals formed | enthalpy of homolysis (kJ/mol) |
| --- | --- | --- |
| C-H | [CH]1CC1CSCC1CC1 + hydrogen atom ([H]) | 455 |
| C-H | C1C[C]1CSCC1CC1 + hydrogen atom ([H]) | 442 |
| C-H | [CH](SCC1CC1)C1CC1 + hydrogen atom ([H]) | 385 |
| C-C | [CH]1CC1 + [CH2]SCC1CC1 | 381 |
| C-S | [CH2]C1CC1 + [S]CC1CC1 | 296 |